## Calculated conformers (isolated molecules, atoms numbered as in the SMILES, hydrogens last, machine-learned potential, ±0.1 kcal/mol)

### CC[C@H]1C[C@@H](C(N)=O)CO1

{"conformer": "1", "shape": "C1-C2-C3-C4 -179°; C4-C5-C6-N7 67°; C5-C6-N7-H20 176°; hydrogen bond N7-H···O10 2.16 Å", "energy_above_the_lowest_kcal_per_mol": 0.00}
{"conformer": "2", "shape": "C1-C2-C3-C4 68°; C4-C5-C6-N7 66°; C5-C6-N7-H20 10°; hydrogen bond N7-H···O10 2.16 Å", "energy_above_the_lowest_kcal_per_mol": 0.11}
{"conformer": "3", "shape": "C1-C2-C3-C4 -65°; C4-C5-C6-N7 67°; C5-C6-N7-H20 178°; hydrogen bond N7-H···O10 2.24 Å", "energy_above_the_lowest_kcal_per_mol": 0.79}
{"conformer": "4", "shape": "C1-C2-C3-C4 179°; C4-C5-C6-N7 -127°; C5-C6-N7-H20 180°", "energy_above_the_lowest_kcal_per_mol": 1.96}
{"conformer": "5", "shape": "C1-C2-C3-C4 64°; C4-C5-C6-N7 -130°; C5-C6-N7-H20 -179°", "energy_above_the_lowest_kcal_per_mol": 2.12}

### CC[C@H]1C[C@@H](C)CO1

{"conformer": "1", "shape": "C1-C2-C3-C4 -180°", "energy_above_the_lowest_kcal_per_mol": 0.00}
{"conformer": "2", "shape": "C1-C2-C3-C4 65°", "energy_above_the_lowest_kcal_per_mol": 0.15}
{"conformer": "3", "shape": "C1-C2-C3-C4 -59°", "energy_above_the_lowest_kcal_per_mol": 0.63}

### CC[C@H]1C[C@H](Cl)CO1

{"conformer": "1", "shape": "C1-C2-C3-C4 -180°", "energy_above_the_lowest_kcal_per_mol": 0.00}
{"conformer": "2", "shape": "C1-C2-C3-C4 -179°", "energy_above_the_lowest_kcal_per_mol": 0.02}
{"conformer": "3", "shape": "C1-C2-C3-C4 66°", "energy_above_the_lowest_kcal_per_mol": 0.23}
{"conformer": "4", "shape": "C1-C2-C3-C4 -56°", "energy_above_the_lowest_kcal_per_mol": 0.65}
{"conformer": "5", "shape": "C1-C2-C3-C4 -59°", "energy_above_the_lowest_kcal_per_mol": 0.68}

### CC[C@H]1C[C@@H](Cl)CO1

{"conformer": "1", "shape": "C1-C2-C3-C4 -176°", "energy_above_the_lowest_kcal_per_mol": 0.00}
{"conformer": "2", "shape": "C1-C2-C3-C4 -179°", "energy_above_the_lowest_kcal_per_mol": 0.26}
{"conformer": "3", "shape": "C1-C2-C3-C4 65°", "energy_above_the_lowest_kcal_per_mol": 0.29}
{"conformer": "4", "shape": "C1-C2-C3-C4 -60°", "energy_above_the_lowest_kcal_per_mol": 0.44}